Conformers, calculated (isolated molecules, atoms numbered as in the SMILES, hydrogens last, ±0.4 kJ/mol)

**NC(=O)c1nc(C(F)(F)F)nc2c1C[C@H](Cl)C2**

| conformer | shape | ΔE (kJ/mol) |
| --- | --- | --- |
| 1 | H18-N1-C2-O3 -178°; N1-C2-C4-N5 -5°; N5-C6-C7-F8 11° | 0.00 |
| 2 | H18-N1-C2-O3 -1°; N1-C2-C4-N5 -5°; N5-C6-C7-F8 140° | 0.18 |
| 3 | H18-N1-C2-O3 178°; N1-C2-C4-N5 2°; N5-C6-C7-F8 119° | 3.46 |

**FC[C@@H]1[C@H]2C=CC=C[C@H]21**

| conformer | shape | ΔE (kJ/mol) |
| --- | --- | --- |
| 1 | F1-C2-C3-C4 149° | 0.00 |
| 2 | F1-C2-C3-C4 37° | 3.16 |

**NC[C@H](Br)c1ccc(N)cc1**

| conformer | shape | ΔE (kJ/mol) |
| --- | --- | --- |
| 1 | H12-N1-C2-C3 -57°; N1-C2-C3-Br4 -177°; C2-C3-C5-C6 -124°; C7-C8-N9-H19 -26° | 0.00 |
| 2 | H12-N1-C2-C3 59°; N1-C2-C3-Br4 -60°; C2-C3-C5-C6 57°; C7-C8-N9-H19 26° | 0.70 |
| 3 | H12-N1-C2-C3 178°; N1-C2-C3-Br4 59°; C2-C3-C5-C6 40°; C7-C8-N9-H19 -26° | 7.90 |
| 4 | H12-N1-C2-C3 75°; N1-C2-C3-Br4 69°; C2-C3-C5-C6 -101°; C7-C8-N9-H19 -26° | 11.12 |
| 5 | H12-N1-C2-C3 169°; N1-C2-C3-Br4 -63°; C2-C3-C5-C6 -125°; C7-C8-N9-H19 -157° | 12.80 |

**N#CCOC(=S)CC(F)F**

| conformer | shape | ΔE (kJ/mol) |
| --- | --- | --- |
| 1 | C2-C3-O4-C5 -179°; C3-O4-C5-S6 1°; O4-C5-C7-C8 116°; C5-C7-C8-F9 179° | 0.00 |
| 2 | C2-C3-O4-C5 180°; C3-O4-C5-S6 -1°; O4-C5-C7-C8 -54°; C5-C7-C8-F9 -61° | 1.16 |
| 3 | C2-C3-O4-C5 -76°; C3-O4-C5-S6 -1°; O4-C5-C7-C8 -106°; C5-C7-C8-F9 63° | 1.32 |
| 4 | C2-C3-O4-C5 -76°; C3-O4-C5-S6 0°; O4-C5-C7-C8 53°; C5-C7-C8-F9 60° | 1.90 |
| 5 | C2-C3-O4-C5 179°; C3-O4-C5-S6 -2°; O4-C5-C7-C8 -84°; C5-C7-C8-F9 -60° | 7.06 |

**CN(C)[C@](O)(C#N)Cc1ccncc1**

| conformer | shape | ΔE (kJ/mol) |
| --- | --- | --- |
| 1 | C1-N2-C4-O5 53°; N2-C4-O5-H21 60°; N2-C4-C8-C9 -64°; C4-C8-C9-C10 -88° | 0.00 |
| 2 | C1-N2-C4-O5 63°; N2-C4-O5-H21 44°; N2-C4-C8-C9 -172°; C4-C8-C9-C10 -87° | 2.45 |
| 3 | C1-N2-C4-O5 -64°; N2-C4-O5-H21 -50°; N2-C4-C8-C9 176°; C4-C8-C9-C10 83° | 2.66 |
| 4 | C1-N2-C4-O5 -66°; N2-C4-O5-H21 -46°; N2-C4-C8-C9 59°; C4-C8-C9-C10 -108° | 4.10 |
| 5 | C1-N2-C4-O5 71°; N2-C4-O5-H21 -66°; N2-C4-C8-C9 60°; C4-C8-C9-C10 -87° | 5.69 |

**C[C@H](CCF)OC(=O)Cc1ccccc1**

| conformer | shape | ΔE (kJ/mol) |
| --- | --- | --- |
| 1 | C1-C2-C3-C4 176°; C2-C3-C4-F5 -65°; C1-C2-O6-C7 -79°; C2-O6-C7-O8 -5°; O6-C7-C9-C10 -81° | 0.00 |
| 2 | C1-C2-C3-C4 177°; C2-C3-C4-F5 -178°; C1-C2-O6-C7 -140°; C2-O6-C7-O8 -6°; O6-C7-C9-C10 -81° | 3.62 |
| 3 | C1-C2-C3-C4 178°; C2-C3-C4-F5 -179°; C1-C2-O6-C7 -138°; C2-O6-C7-O8 -5°; O6-C7-C9-C10 -77° | 3.70 |
| 4 | C1-C2-C3-C4 177°; C2-C3-C4-F5 -63°; C1-C2-O6-C7 -81°; C2-O6-C7-O8 0°; O6-C7-C9-C10 -177° | 3.97 |
| 5 | C1-C2-C3-C4 65°; C2-C3-C4-F5 60°; C1-C2-O6-C7 -78°; C2-O6-C7-O8 -4°; O6-C7-C9-C10 -81° | 4.14 |